Deprotonation enthalpies (calculated, isolated molecules, 298.15 K, ±2 kJ/mol)

**C=Cn1cnc(C(N)=O)n1**

ion formed: atom; deprotonation enthalpy (kJ/mol)
C=Cn1cnc(C([NH-])=O)n1: N; 1510.3

**CC(C)(C)c1cnc(C(N)=O)cn1**

CC(C)(C)c1cnc(C([NH-])=O)cn1: N; 1495.4